Bonds broken and formed (calculated, isolated molecules, 298.15 K, bond dissociation enthalpies in kJ/mol, machine-learned potential, ±3 kJ/mol):

CCCOC(=O)c1cccc(OC(C)=O)c1 + CCl (chloromethane) -> CCCOC(=O)c1cccc(OC)c1 + CC(=O)Cl (acetyl chloride)
Broken: O-C in CCCOC(=O)c1cccc(OC(C)=O)c1 321.7, C-Cl in CCl (chloromethane) 349.7
Formed: O-C in CCCOC(=O)c1cccc(OC)c1 277.9, C-Cl in CC(=O)Cl (acetyl chloride) 352.4
ΔH = 671.4 - 630.3 = 41.1 kJ/mol